Calculated bond dissociation enthalpy by substituent (gas phase, 298.15 K, ±0.5 kcal/mol)

substituent	molecule	product	bond dissociation enthalpy (kcal/mol)
tert-butyl	CC(C)(C)N(C(=O)O)C(=O)O	CC(C)(C)N([C]=O)C(=O)O + [OH]	102.0
ethyl	CCN(C(=O)O)C(=O)O	CCN([C]=O)C(=O)O + [OH]	110.1
propargyl	C#CCN(C(=O)O)C(=O)O	C#CCN([C]=O)C(=O)O + [OH]	110.5
2-furyl	O=C(O)N(C(=O)O)c1ccco1	O=[C]N(C(=O)O)c1ccco1 + [OH]	111.5
H	O=C(O)NC(=O)O	O=[C]NC(=O)O + [OH]	112.7
dimethylamino	CN(C)N(C(=O)O)C(=O)O	CN(C)N([C]=O)C(=O)O + [OH]	115.0